Cube of single atoms of C and Mg, CMg17, calculated

Start (Å):
Mg (0.00, -0.06, -0.05); Mg (1.90, 0.09, 0.01); Mg (3.72, -0.04, 0.07); Mg (3.94, 1.77, 0.08); Mg (4.06, 3.47, -0.01); Mg (2.43, 3.96, -0.04); Mg (0.62, 4.02, -0.01); Mg (-0.03, 2.78, 0.06); Mg (0.05, -0.05, 2.95); Mg (2.78, -0.01, 4.01); Mg (3.96, 0.64, 4.02); Mg (4.02, 2.44, 4.02); Mg (3.54, 3.96, 4.02); Mg (1.68, 4.03, 4.04); Mg (-0.10, 3.81, 4.05); Mg (0.02, 1.86, 4.11); C (3.95, -0.01, 2.06); Mg (0.03, 3.98, 2.07)

Relaxed: CMg17
Energy released: 79.4 eV, ±2%

Relaxed positions (Å):
Mg (0.52, 2.33, -0.96); Mg (0.83, -0.24, 0.51); Mg (3.98, -1.58, 1.03); Mg (3.33, 1.38, -0.60); Mg (5.12, 3.63, 1.07); Mg (2.02, 2.11, 2.07); Mg (2.67, 4.31, -0.43); Mg (-1.27, 1.75, 1.34); Mg (-0.46, 0.02, 3.59); Mg (2.40, -0.64, 3.27); Mg (4.78, 0.93, 2.23); Mg (4.12, 3.28, 3.99); Mg (3.14, 5.59, 2.15); Mg (1.51, 4.54, 4.43); Mg (-0.96, 2.93, 4.00); Mg (1.71, 1.68, 5.08); C (2.85, 0.22, 1.19); Mg (0.27, 4.42, 1.50)

Heated to 2200 K, 1.5 ps at each temperature: CMg8, 2 Mg2 and 5 Mg

Heart of single atoms of Be and O, Be13O7

Start (Å):
O (-0.02, 1.65, 0.02); Be (0.63, 3.24, 0.02); Be (2.15, 3.94, 0.00); Be (3.68, 3.76, 0.03); Be (4.95, 2.75, -0.01); O (5.42, 1.25, -0.01); Be (4.87, -0.30, -0.01); O (3.87, -1.47, 0.07); Be (2.69, -2.64, -0.02); Be (1.42, -3.83, -0.00); Be (0.33, -5.01, 0.03); O (-1.48, -3.78, 0.01); O (-2.63, -2.73, 0.12); Be (-3.86, -1.55, 0.06); Be (-4.94, -0.31, 0.02); O (-5.32, 1.24, 0.07); O (-4.86, 2.79, 0.11); Be (-3.68, 3.84, 0.01); Be (-2.15, 3.87, -0.09); Be (-0.80, 3.12, 0.08)

Relaxed: Be13O7
Energy released: 676 kcal/mol, ±2%

Relaxed positions (Å):
O (-0.44, 5.75, -0.60); Be (0.96, 5.57, -0.56); Be (2.88, 4.77, -0.43); Be (4.44, 3.37, -0.23); Be (5.43, 1.55, 0.01); O (5.75, 0.19, 0.18); Be (5.11, -1.08, 0.33); O (4.33, -2.26, 0.47); Be (3.05, -2.84, 0.52); Be (1.03, -3.35, 0.55); Be (-1.05, -3.52, 0.53); O (-2.40, -3.56, -0.28); O (-2.43, -3.31, 1.27); Be (-3.25, -2.37, 0.32); Be (-4.32, -0.64, 0.03); O (-4.82, 0.49, -0.94); O (-4.93, 0.69, 0.62); Be (-4.29, 1.83, -0.28); Be (-3.13, 3.55, -0.43); Be (-1.64, 5.00, -0.55)

Heated to 2200 K, 1.5 ps at each temperature: Be10O5 and Be3O2

Spiral of single atoms of Al, Cl and H, Al9H10Cl9

Start (Å):
H -1.58 -0.01 -0.07
Al -1.22 -1.62 -0.07
Cl 0.04 -2.34 -0.09
H 1.63 -1.93 0.07
Al 2.75 -0.99 0.02
Cl 3.09 0.61 -0.01
H 2.59 2.11 0.10
Al 1.53 3.23 0.10
Cl 0.11 3.83 0.08
H -1.48 3.71 0.02
Al -2.75 2.99 -0.07
Cl -3.88 1.78 0.02
H -4.40 0.31 -0.04
Al -4.54 -1.35 -0.01
Cl -4.07 -2.68 0.06
H -3.04 -3.84 0.01
Al -1.76 -4.81 0.07
Cl -0.25 -5.11 -0.06
H 1.31 -5.30 0.04
Al 2.85 -4.82 -0.11
Cl 4.06 -3.81 0.04
H 5.09 -2.69 -0.05
Al 5.73 -1.30 0.00
Cl 5.95 0.26 -0.11
H 5.90 1.72 0.02
Al 5.33 3.32 -0.05
Cl 4.49 4.46 -0.07
H 3.44 5.65 0.04

Relaxed: Al6H7Cl6, Al2H3Cl2 and AlCl
Energy released: 9867 kJ/mol, ±2%

Heated to 2200 K, 1.5 ps at each temperature: Al2H4Cl2, Al2H3Cl2, AlH2Cl, AlHCl and 3 AlCl

Stick-man of single atoms of H and O, H6O12

Start (Å):
O (1.07, 0.04, -0.01); O (0.51, 0.78, 0.01); H (-0.98, 0.01, 0.00); H (-0.41, -0.79, -0.02); H (0.54, -0.87, 0.03); O (0.03, -1.86, -0.03); O (-0.10, -2.86, 0.12); O (0.02, -3.88, 0.01); O (-2.22, -0.83, 0.07); O (-1.37, -1.30, 0.02); O (1.36, -1.37, -0.03); H (2.41, -0.92, 0.02); O (-1.66, -6.42, -0.02); H (-1.19, -5.82, -0.06); O (-0.71, -5.04, 0.03); O (0.68, -5.02, 0.04); O (1.14, -5.89, 0.01); H (1.66, -6.37, -0.03)

Relaxed: H2O (water), O3, 3 O2, H2 and 2 HO
Energy released: 88.6 eV, ±2%

Relaxed positions (Å):
O 1.76 2.95 -0.04
O 0.88 3.77 0.01
H -0.97 1.30 0.22
H -0.87 0.56 0.20
H 1.52 0.46 0.13
O -0.65 -2.31 -0.07
O 0.34 -2.85 0.50
O 1.20 -3.41 -0.25
O -4.34 -0.20 -0.04
O -3.49 -1.04 0.08
O 1.81 -0.46 0.17
H 2.74 -0.42 -0.07
O -1.21 -9.55 -0.74
H -0.51 -9.05 -0.29
O -0.57 -5.98 0.23
O 0.44 -6.38 -0.28
O 0.92 -7.87 0.42
H 1.78 -7.91 -0.02

Heated to 2200 K, 1.5 ps at each temperature: H2O (water), O3, 2 HO2, 2 O2 and H2 (hydrogen)

Stick-man of single atoms of S and Zn, Zn8S11

Start (Å):
Zn (2.55, 0.07, 0.09); S (1.17, 1.95, 0.04); Zn (-1.27, 2.05, 0.02); Zn (-2.39, 0.01, 0.01); Zn (-1.21, -2.04, -0.03); Zn (1.22, -2.18, -0.06); Zn (-0.01, -4.98, -0.00); S (-0.03, -7.37, 0.09); S (-0.00, -9.96, 0.01); S (-5.80, -4.73, -0.01); S (-3.26, -4.86, 0.08); S (3.68, -3.13, -0.05); S (5.79, -1.97, 0.07); S (-4.12, -16.63, 0.08); S (-2.92, -14.67, -0.04); S (-1.79, -12.80, 0.09); S (1.80, -12.82, 0.08); Zn (3.05, -14.75, 0.05); Zn (4.07, -16.58, 0.07)

Relaxed: Zn5S8 and Zn3S3
Energy released: 22.8 eV, ±2%

Heated to 2200 K, 1.5 ps at each temperature: Zn5S11 and 3 Zn

Wheel of single atoms of C and N, C13N14

Start (Å):
N 4.66 0.07 0.02
C 4.23 1.62 -0.01
N 3.41 2.95 -0.20
C 2.50 4.13 -0.07
N 0.68 4.49 -0.03
C -0.85 4.51 0.02
N -2.37 4.10 0.03
C -3.43 2.81 -0.08
N -4.12 1.63 0.06
C -4.64 0.06 -0.05
N -4.28 -1.56 0.10
C -3.51 -2.94 -0.01
N -2.42 -4.01 -0.12
C -0.82 -4.52 -0.03
N 0.78 -4.47 0.06
C 2.39 -4.04 -0.03
N 3.39 -2.93 -0.01
C 4.35 -1.53 -0.04
N -3.07 -0.07 -0.02
C -1.47 -0.05 0.02
N -0.03 -0.04 0.03
C 1.48 0.01 -0.07
N 3.12 -0.03 0.00
C -0.06 -3.21 -0.09
N 0.07 -1.54 -0.10
C -0.04 1.54 -0.02
N -0.04 3.06 0.03

Relaxed: C6N6, C3N4 and 2 C2N2
Energy released: 1456 kcal/mol, ±2%